Enthalpies of homolysis of CS(=O)(=O)CN=CCC1CC1, calculated (gas phase, 298.15 K, machine-learned potential, ±0.02 eV)

bond: radicals formed, enthalpy of homolysis (eV)
C-H: CS(=O)(=O)CN=CCC1[CH]C1 + [H], 4.736
C-H: CS(=O)(=O)CN=CC[C]1CC1 + [H], 4.610
C-H: [CH2]S(=O)(=O)CN=CCC1CC1 + [H], 4.535
C-H: CS(=O)(=O)CN=[C]CC1CC1 + [H], 4.308
C-H: CS(=O)(=O)[CH]N=CCC1CC1 + [H], 4.014
C-C: [CH]=NCS(C)(=O)=O + [CH2]C1CC1, 3.933
C-C: [CH2]C=NCS(C)(=O)=O + [CH]1CC1, 3.801
C-H: CS(=O)(=O)CN=C[CH]C1CC1 + [H], 3.715
C-N: [CH2]S(C)(=O)=O + [N]=CCC1CC1, 3.381
C-S: [CH3] + O=[S](=O)CN=CCC1CC1, 3.158
C-S: C[S](=O)=O + [CH2]N=CCC1CC1, 2.631